## Tautomers (computed, isolated molecules, 298.15 K, from a machine-learned potential, ±0.02 eV)

tautomer A: tautomer B, ΔH (A to B) (eV), ΔG (A to B) (eV), B at equilibrium (%)
- C=Cc1cc(N=C(C)O)no1: C=Cc1cc(NC(C)=O)no1, -0.272, -0.317, >99
- C=Cc1cc(=NC(C)=O)[nH]o1: C=Cc1cc(NC(C)=O)no1, -0.673, -0.683, >99
- C=Cc1cc(=NC(=C)O)[nH]o1: C=Cc1cc(NC(C)=O)no1, -1.707, -1.754, >99
- C=Cc1cc(NC(=C)O)no1: C=Cc1cc(NC(C)=O)no1, -1.031, -1.064, >99
- OC=C1CCN(S)CC1: O=CC1CCN(S)CC1, -0.335, -0.340, >99